Calculated conformers of CC(=O)N[C@@H]1C[C@H](C)OC1=O (isolated molecules, atoms numbered as in the SMILES, hydrogens last, from a machine-learned potential, ±0.4 kJ/mol)

conformer  shape                                energy above the lowest (kJ/mol)
1          C1-C2-N4-C5 -172°; C2-N4-C5-C6 -75°  0.0
2          C1-C2-N4-C5 -174°; C2-N4-C5-C6 -75°  0.8
3          C1-C2-N4-C5 169°; C2-N4-C5-C6 68°    9.9
4          C1-C2-N4-C5 -170°; C2-N4-C5-C6 -73°  14.6